Proton affinities (computed, isolated molecules, 298.15 K, machine-learned potential, ±1.8 kJ/mol):

NCC=NCF

ion formed	atom	proton affinity (kJ/mol)
NCC=[NH+]CF	N	923
[NH3+]CC=NCF	N	920

CC(=NO)S(C)=O

ion formed	atom	proton affinity (kJ/mol)
CC(=NO)S(C)=[OH+]	O	881
CC(=[NH+]O)S(C)=O	N	863

N#Cc1cccc(F)n1

ion formed	atom	proton affinity (kJ/mol)
N#Cc1cccc(F)[nH+]1	N	829
[NH+]#Cc1cccc(F)n1	N	784